**Tautomeric equilibria, calculated (gas phase, 298.15 K, ±0.014 eV)**

tautomer A	tautomer B	ΔH (A to B) (eV)	ΔG (A to B) (eV)	B at equilibrium (%)
OC1=CCC(S)N1	O=C1CCC(S)N1	-1.075	-1.083	>99
OC1=NC(S)CC1	O=C1CCC(S)N1	-0.479	-0.482	>99
O=NC(Cl)CC(F)F	ON=C(Cl)CC(F)F	-0.797	-0.774	>99